Distorted molecules, calculated positions (Å) and forces (eV/Å, ±0.009). Atoms in the order of the SMILES, hydrogens last

# CC(C)c1ccc(Br)[nH]1

Energy above the relaxed shape: 3.579 eV

Positions:
C1 0.477 -1.727 1.127
C2 -0.452 -0.533 0.886
C3 -0.228 0.492 2.001
C4 -0.320 0.051 -0.539
C5 -1.159 0.377 -1.364
C6 -0.682 0.998 -2.485
C7 0.818 1.139 -1.967
Br8 2.198 1.955 -2.959
N9 0.823 0.506 -0.790
H10 0.295 -2.330 2.085
H11 1.482 -1.492 0.936
H12 0.178 -2.454 0.283
H13 -1.510 -0.831 0.952
H14 0.784 0.762 2.075
H15 -0.882 1.405 1.959
H16 -0.293 -0.116 2.978
H17 -2.176 0.102 -1.366
H18 -1.082 1.345 -3.424
H19 1.861 0.639 -0.235

Forces:
C1 -2.856 -2.538 -1.243
C2 -1.033 0.341 -0.037
C3 -1.328 -0.950 1.327
C4 2.450 -5.050 12.186
C5 -9.264 1.158 -7.361
C6 6.599 1.532 1.197
C7 -4.681 0.834 -4.415
Br8 -0.042 -0.399 0.754
N9 11.308 3.615 -0.782
H10 0.433 1.326 -1.154
H11 1.434 0.315 0.246
H12 0.675 0.701 1.205
H13 0.360 -0.264 0.081
H14 1.538 0.860 -0.421
H15 0.592 -1.079 0.217
H16 -0.684 1.203 -1.166
H17 -1.055 -0.431 0.546
H18 0.008 -0.044 0.275
H19 -4.453 -1.131 -1.456

Bond to hydrogen, length, relaxed length, force on H away from its neighbour:
C1–H10 1.147 1.090 -1.730
C1–H11 1.050 1.090 1.399
C1–H12 1.153 1.088 -1.499
C2–H13 1.101 1.092 -0.270
C3–H14 1.050 1.091 1.674
C3–H15 1.124 1.089 -1.229
C3–H16 1.153 1.090 -1.584
C5–H17 1.054 1.076 1.130
C6–H18 1.078 1.074 -0.257
N9–H19 1.185 1.003 -4.711

# NCC(=O)/N=C/CF

Energy above the relaxed shape: 0.660 eV

Positions:
N1 0.851 2.184 -1.985
C2 0.933 0.913 -1.476
C3 0.304 0.846 -0.057
O4 -0.031 1.736 0.626
N5 0.380 -0.525 0.497
C6 -0.754 -0.867 1.035
C7 -0.870 -2.247 1.730
F8 -2.074 -2.725 1.459
H9 -0.123 2.457 -2.192
H10 1.337 2.827 -1.424
H11 1.988 0.549 -1.341
H12 0.411 0.151 -2.108
H13 -1.658 -0.278 0.983
H14 -0.056 -2.916 1.296
H15 -0.681 -2.179 2.730

Forces:
N1 -1.091 1.168 -2.572
C2 -0.327 -2.451 1.611
C3 1.902 -3.815 -0.917
O4 -0.901 2.368 0.910
N5 -2.140 0.691 0.334
C6 2.096 -1.385 -0.122
C7 2.699 0.962 -3.803
F8 -1.943 -1.010 -0.070
H9 1.160 0.091 0.452
H10 0.147 1.092 0.613
H11 -0.914 0.343 -0.192
H12 0.463 0.587 0.432
H13 -0.195 0.318 0.075
H14 -1.058 0.745 0.385
H15 0.104 0.297 2.863

Bond to hydrogen, length, relaxed length, force on H away from its neighbour:
N1–H9 1.032 1.011 -1.161
N1–H10 0.982 1.012 1.138
C2–H11 1.124 1.091 -0.992
C2–H12 1.119 1.091 -0.860
C6–H13 1.080 1.093 0.333
C7–H14 1.140 1.088 -1.340
C7–H15 1.020 1.092 2.846